## Enthalpies of isomers, computed (gas phase, 298.15 K)

### C8H11F3O (±0.2 kcal/mol)

| isomer | enthalpy above the lowest of these (kcal/mol) |
| --- | --- |
| FC(F)(F)O[C@@]12CCC[C@H]1CC2 | 21.5 |
| FC(F)(F)O[C@@]12CCC[C@@H]1CC2 | 0.0 |

### C3H3ClFN (±0.16 kcal/mol)

| isomer | enthalpy above the lowest of these (kcal/mol) |
| --- | --- |
| F/C=C/C=N\Cl | 0.6 |
| F/C=C\C=N\Cl | 0.0 |
| F/C=C/C=N/Cl | 0.1 |
| F/C=C\C=N/Cl | 0.6 |

### C17H22NO3PS (±1 kcal/mol)

| isomer | enthalpy above the lowest of these (kcal/mol) |
| --- | --- |
| CCO[C@@]1(C#N)CCCS[C@H]1Oc1cccc(C=O)c1P(C)C | 8.3 |
| CP(C)c1cccc2ccc(S(C)(=O)=O)c(O[C@@H]3CCNC3)c12 | 0.0 |

### C16H27N2O5P (±0.3 kcal/mol)

| isomer | enthalpy above the lowest of these (kcal/mol) |
| --- | --- |
| CP(C)[C@@H]1CN[C@H]2CCC[C@@]21OC(=O)[C@@H]1CC[C@H](CO)[C@@H]1[N+](=O)[O-] | 8.4 |
| CP(C)[C@@H]1CN[C@@H]2CCC[C@@]21OC(=O)[C@@H]1CC[C@@H](CO)[C@@H]1[N+](=O)[O-] | 0.0 |
| CP(C)[C@@H]1CN[C@@H]2CCC[C@@]21OC(=O)[C@H]1CC[C@H](CO)[C@@H]1[N+](=O)[O-] | 0.3 |
| CP(C)[C@@H]1CN[C@H]2CCC[C@@]21OC(=O)[C@@H]1CC[C@@H](CO)[C@@H]1[N+](=O)[O-] | 8.9 |

### C7H10BrNO2 (±0.2 kcal/mol)

| isomer | enthalpy above the lowest of these (kcal/mol) |
| --- | --- |
| C=C(Br)CO/C=C/NC(C)=O | 3.6 |
| C=C(Br)CO/C=C\NC(C)=O | 0.0 |

### C13H17NO2 (±0.3 kcal/mol)

| isomer | enthalpy above the lowest of these (kcal/mol) |
| --- | --- |
| CN(C)[C@@H]1C[C@@H](Cc2ccccc2)OC1=O | 0.0 |
| CN(C)[C@@H]1C[C@H](Cc2ccccc2)OC1=O | 0.3 |

### C6H9NO4S (±0.5 kcal/mol)

| isomer | enthalpy above the lowest of these (kcal/mol) |
| --- | --- |
| COC(=O)[C@@H](C#N)CS(C)(=O)=O | 13.0 |
| CS(=O)(=O)[C@@H](CCC#N)C(=O)O | 0.0 |
| CC#CN[C@@H](C(=O)O)S(C)(=O)=O | 43.6 |

### C10H13N (±0.5 kcal/mol)

| isomer | enthalpy above the lowest of these (kcal/mol) |
| --- | --- |
| Cc1ccc(C/C=C\N)cc1 | 11.8 |
| CC[C@@H]1CCc2ncccc21 | 0.0 |
| N#CCC=C(C1CC1)C1CC1 | 62.8 |
| C/N=C/Cc1ccc(C)cc1 | 14.2 |
| C/N=C/CCc1ccccc1 | 16.1 |
| C#CC/C=C/N(C)CC#CC | 103.9 |
| C=Cc1cncc(C(C)C)c1 | 15.5 |
| c1[nH]cc2c1C[C@@H]1CCC[C@H]21 | 10.6 |
| N[C@@H](c1ccccc1)C1CC1 | 23.8 |
| C/C=C/c1cccc(CN)c1 | 14.6 |
| c1ccc2c(c1)CCCCN2 | 2.2 |
| C[N@@]1C[C@@H]1Cc1ccccc1 | 32.6 |